Bonds broken and formed, calculated (isolated molecules, 298.15 K, bond dissociation enthalpies in kcal/mol, from a machine-learned potential, ±0.5 kcal/mol)

CC(Cc1ccccc1)=NO + hydrogen bromide, Br -> CC(CBr)=NO + benzene, c1ccccc1
Broken: C-C in CC(Cc1ccccc1)=NO 89.9, Br-H in hydrogen bromide, Br 87.2
Formed: C-Br in CC(CBr)=NO 56.9, C-H in benzene, c1ccccc1 112.6
ΔH = 177.1 - 169.5 = 7.6 kcal/mol